Bond lengths and angles (computed, gas phase, atoms numbered as in the SMILES, hydrogens last):

**CN(C/C=N/O)C(=O)c1ncsn1**

bond: length (Å)
C1-N2: 1.452
N2-C3: 1.454
C3-C4: 1.496
C4=N5: 1.273
N5-O6: 1.398
N2-C7: 1.355
C7=O8: 1.217
C7-C9: 1.506
C9:N10: 1.365
N10:C11: 1.306
C11:S12: 1.705
S12:N13: 1.646
N13:C9: 1.317
C1-H14: 1.084
C1-H15: 1.089
C1-H16: 1.091
C3-H17: 1.086
C3-H18: 1.090
C4-H19: 1.086
O6-H20: 0.960
C11-H21: 1.079

angle: value (degrees)
C1-N2-C3: 116.2
C1-N2-C7: 118.6
C3-N2-C7: 125.0
N2-C3-C4: 111.4
C3-C4-N5: 118.2
C4-N5-O6: 110.9
N2-C7-O8: 124.1
N2-C7-C9: 117.4
O8-C7-C9: 118.5
C7-C9-N10: 119.2
C7-C9-N13: 121.0
N10-C9-N13: 119.6
C9-N10-C11: 107.9
N10-C11-S12: 112.6

**CN(C/C=N\O)C(=O)c1ncsn1**

bond: length (Å)
C1-N2: 1.452
N2-C3: 1.454
C3-C4: 1.503
C4=N5: 1.275
N5-O6: 1.405
N2-C7: 1.355
C7=O8: 1.217
C7-C9: 1.506
C9:N10: 1.365
N10:C11: 1.306
C11:S12: 1.705
S12:N13: 1.646
N13:C9: 1.316
C1-H14: 1.084
C1-H15: 1.090
C1-H16: 1.089
C3-H17: 1.086
C3-H18: 1.087
C4-H19: 1.082
O6-H20: 0.959
C11-H21: 1.079

angle: value (degrees)
C1-N2-C3: 115.9
C1-N2-C7: 119.0
C3-N2-C7: 125.1
N2-C3-C4: 110.6
C3-C4-N5: 127.2
C4-N5-O6: 112.1
N2-C7-O8: 124.3
N2-C7-C9: 117.2
O8-C7-C9: 118.5
C7-C9-N10: 119.3
C7-C9-N13: 120.9
N10-C9-N13: 119.6
C9-N10-C11: 107.9
N10-C11-S12: 112.6

**CN(C/C=N/O)[C@H]1CC[C@](C#N)([N+](=O)[O-])N1**

bond: length (Å)
C1-N2: 1.457
N2-C3: 1.459
C3-C4: 1.493
C4=N5: 1.272
N5-O6: 1.400
N2-C7: 1.443
C7-C8: 1.540
C8-C9: 1.529
C9-C10: 1.527
C10-C11: 1.466
C11#N12: 1.155
C10-N13: 1.583
N13=O14: 1.217
N13-O15: 1.215
C10-N16: 1.402
N16-C7: 1.483
C1-H17: 1.087
C1-H18: 1.089
C1-H19: 1.098
C3-H20: 1.095
C3-H21: 1.091
C4-H22: 1.087
O6-H23: 0.960
C7-H24: 1.090
C8-H25: 1.086
C8-H26: 1.088
C9-H27: 1.085
C9-H28: 1.088
N16-H29: 1.009

angle: value (degrees)
C1-N2-C3: 110.8
C1-N2-C7: 111.5
C3-N2-C7: 113.9
N2-C3-C4: 110.1
C3-C4-N5: 119.2
C4-N5-O6: 110.7
N2-C7-C8: 114.0
N2-C7-N16: 113.5
C8-C7-N16: 103.5
C7-C8-C9: 105.9
C8-C9-C10: 101.6
C9-C10-C11: 115.0
C9-C10-N13: 106.5
C9-C10-N16: 104.6